Calculated enthalpies of isomers of C14H23N5O2S (gas phase, 298.15 K, machine-learned potential, ±0.3 kcal/mol)

isomer: ΔH relative to the lowest isomer listed (kcal/mol)
CN(C)[C@@]12[C@@H](COc3ccns3)CN[C@@H]1CNC[C@H]2C(N)=O: 0.0
CN(C)[C@@]12[C@@H](COc3ccns3)CN[C@@H]1CNC[C@@H]2C(N)=O: 0.8
CN(C)[C@@]12[C@@H](COc3ccns3)CN[C@H]1CNC[C@@H]2C(N)=O: 4.6
CN(C)[C@@]12[C@@H](COc3ccns3)CN[C@H]1CNC[C@H]2C(N)=O: 8.4